Calculated proton affinity by substituent (isolated molecules, 298.15 K, from a machine-learned potential, ±0.018 eV)

substituent	molecule	product	proton affinity (eV)
nitro	O=[N+]([O-])CPCl	O=[N+]([O-])C[PH2+]Cl	8.119
trifluoromethoxy	FC(F)(F)OCPCl	FC(F)(F)OC[PH2+]Cl	8.171
bromo	ClPCBr	Cl[PH2+]CBr	8.411
4-cyanophenyl	N#Cc1ccc(CPCl)cc1	N#Cc1ccc(C[PH2+]Cl)cc1	8.572
H	CPCl	C[PH2+]Cl	8.648
methoxycarbonyl	COC(=O)CPCl	COC(=O)C[PH2+]Cl	8.769
2-thienyl	ClPCc1cccs1	Cl[PH2+]Cc1cccs1	8.835